## Electron affinities of radicals (calculated, gas phase, 298.15 K, machine-learned potential, ±0.6 kcal/mol)

| radical | anion | electron affinity (kcal/mol) |
| --- | --- | --- |
| [NH]CCOC(=O)c1cccc([N+](=O)[O-])c1 | [NH-]CCOC(=O)c1cccc([N+](=O)[O-])c1 | 30.4 |